Geometry and vibrations (calculated, gas phase, Å, at the energy minimum):

**C=C(C)[C@H]1C(=O)N[C@H]1[N+](=O)[O-], C6H8N2O3**

19
C=C(C)[C@H]1C(=O)N[C@H]1[N+](=O)[O-]
C 1.5577 -1.0396 0.5939
C 0.7403 -0.7192 -0.4101
C 1.2028 -0.5572 -1.8276
C -0.7216 -0.4939 -0.1775
C -1.3344 -0.8134 1.2042
O -1.3878 -1.7636 1.9254
N -1.8509 0.4654 1.3012
C -1.2204 0.9600 0.1243
N -0.0686 1.9004 0.3929
O 0.4125 2.4235 -0.5995
O 0.3028 2.0548 1.5401
H 1.1966 -1.1771 1.6029
H 2.6134 -1.1871 0.4146
H 0.7089 -1.2859 -2.4731
H 0.9604 0.4365 -2.2054
H 2.2778 -0.7014 -1.9035
H -1.3190 -0.9309 -0.9783
H -2.2358 0.9622 2.0878
H -1.8347 1.4666 -0.6125

Harmonic vibrations (cm^-1): 58, 62, 77, 125, 162, 193, 257, 299, 332, 400, 441, 474, 522, 560, 652, 675, 717, 732, 821, 852, 936, 944, 946, 977, 1036, 1060, 1078, 1095, 1150, 1186, 1244, 1298, 1352, 1377, 1378, 1403, 1419, 1458, 1490, 1504, 1626, 1705, 1884, 3032, 3083, 3098, 3135, 3148, 3154, 3247, 3624
Zero-point energy: 90.7 kcal/mol
Entropy at 298.15 K (vibrations below 60 cm^-1 counted as 60): 427.3 J/(mol K)
Rotational constants (GHz): 1.379, 1.191, 0.827

**C=C(C)[C@H]1C(=O)N[C@H]1[SiH3], C6H11NOSi**

20
C=C(C)[C@H]1C(=O)N[C@H]1[SiH3]
C -1.2425 1.6819 0.0943
C -0.0607 1.1630 0.4334
C 1.2293 1.9152 0.2841
C 0.0697 -0.2157 1.0013
C -1.1989 -1.0405 1.2877
O -2.2267 -0.8599 1.8842
N -0.7196 -2.1039 0.5699
C 0.4678 -1.3985 0.0438
Si 0.3941 -1.1003 -1.8185
H -2.1642 1.1400 0.2509
H -1.3059 2.6768 -0.3249
H 1.9505 1.3514 -0.3105
H 1.0707 2.8798 -0.1926
H 1.6834 2.0823 1.2627
H 0.7202 -0.2059 1.8781
H -1.2028 -2.9243 0.2413
H 1.4009 -1.8863 0.3331
H 0.6175 -2.4015 -2.4831
H -0.9354 -0.5914 -2.1941
H 1.4524 -0.1623 -2.2411

Harmonic vibrations (cm^-1): 57, 64, 121, 157, 166, 192, 239, 287, 317, 383, 441, 515, 531, 547, 656, 674, 716, 734, 807, 898, 927, 934, 939, 950, 957, 968, 1005, 1033, 1064, 1083, 1143, 1187, 1245, 1264, 1297, 1364, 1380, 1417, 1454, 1489, 1501, 1702, 1845, 2243, 2256, 2278, 3028, 3044, 3065, 3087, 3129, 3149, 3242, 3609
Zero-point energy: 98.3 kcal/mol
Entropy at 298.15 K (vibrations below 60 cm^-1 counted as 60): 420.9 J/(mol K)
Rotational constants (GHz): 1.485, 1.412, 0.899

**C=C(C)[C@H]1C(=O)N[C@@H]1[SiH3], C6H11NOSi**

20
C=C(C)[C@H]1C(=O)N[C@@H]1[SiH3]
C -0.6957 -2.1282 -1.2534
C -0.0091 -1.4238 -0.3511
C 1.3275 -1.8616 0.1692
C -0.5630 -0.1492 0.2024
C -0.3316 0.1057 1.7104
O -0.6698 -0.4319 2.7302
N 0.4289 1.2118 1.4498
C 0.2881 1.1505 -0.0161
Si -0.6314 2.5896 -0.8014
H -1.6690 -1.8049 -1.5961
H -0.3006 -3.0471 -1.6639
H 1.2609 -2.0897 1.2340
H 1.6783 -2.7469 -0.3555
H 2.0764 -1.0759 0.0556
H -1.6135 -0.0310 -0.0633
H 0.8136 1.9076 2.0674
H 1.2361 0.9412 -0.5164
H -0.8097 2.3312 -2.2435
H -1.9452 2.7104 -0.1405
H 0.1287 3.8423 -0.6180

Harmonic vibrations (cm^-1): 56, 65, 107, 135, 158, 187, 197, 270, 351, 373, 443, 487, 524, 560, 640, 678, 724, 739, 836, 869, 921, 929, 933, 958, 962, 973, 1012, 1043, 1065, 1073, 1154, 1194, 1223, 1286, 1310, 1332, 1374, 1420, 1456, 1490, 1502, 1702, 1848, 2249, 2256, 2261, 3033, 3045, 3083, 3094, 3134, 3145, 3235, 3617
Zero-point energy: 98.2 kcal/mol
Entropy at 298.15 K (vibrations below 60 cm^-1 counted as 60): 426.1 J/(mol K)
Rotational constants (GHz): 1.752, 1.067, 0.799